Bond strengths (computed, gas phase, 298.15 K, ±2 kJ/mol):

CC(C=O)CC(F)(F)F

bond	radicals formed	bond dissociation enthalpy (kJ/mol)
C-C	methyl radical, [CH3] + O=C[CH]CC(F)(F)F	337.7
C-C	C[CH]C=O + [CH2]C(F)(F)F	339.6
C-C	C[CH]CC(F)(F)F + formyl radical, [CH]=O	340.4
C-H	C[C](C=O)CC(F)(F)F + hydrogen atom, [H]	365.6
C-H	CC([C]=O)CC(F)(F)F + hydrogen atom, [H]	377.4
C-C	[CH2]C(C)C=O + F[C](F)F	421.3
C-H	[CH2]C(C=O)CC(F)(F)F + hydrogen atom, [H]	426.4
C-H	CC([CH]C(F)(F)F)C=O + hydrogen atom, [H]	427.6
C-F	CC(C=O)C[C](F)F + fluorine atom, [F]	531.2

CC(C=O)CCc1ccccc1

bond	radicals formed	bond dissociation enthalpy (kJ/mol)
C-C	[CH2]C(C)C=O + benzyl radical, [CH2]c1ccccc1	326.1
C-C	C[CH]C=O + [CH2]Cc1ccccc1	332.4
C-C	methyl radical, [CH3] + O=C[CH]CCc1ccccc1	334.9
C-C	C[CH]CCc1ccccc1 + formyl radical, [CH]=O	345.6
C-H	C[C](C=O)CCc1ccccc1 + hydrogen atom, [H]	357.9
C-H	CC(C=O)C[CH]c1ccccc1 + hydrogen atom, [H]	369.6
C-H	CC([C]=O)CCc1ccccc1 + hydrogen atom, [H]	372.0
C-H	CC([CH]Cc1ccccc1)C=O + hydrogen atom, [H]	412.3
C-H	[CH2]C(C=O)CCc1ccccc1 + hydrogen atom, [H]	425.1
C-C	[CH2]CC(C)C=O + phenyl radical, [c]1ccccc1	433.0
C-H	CC(C=O)CCc1[c]cccc1 + hydrogen atom, [H]	469.8
C-H	CC(C=O)CCc1c[c]ccc1 + hydrogen atom, [H]	470.6
C-H	CC(C=O)CCc1cc[c]cc1 + hydrogen atom, [H]	472.4

CC(C=O)CN(C)C

bond	radicals formed	bond dissociation enthalpy (kJ/mol)
C-C	C[CH]C=O + [CH2]N(C)C	295.6
C-N	C[N]CC(C)C=O + methyl radical, [CH3]	326.5
C-N	[CH2]C(C)C=O + C[N]C	334.0
C-C	methyl radical, [CH3] + CN(C)C[CH]C=O	336.7
C-C	C[CH]CN(C)C + formyl radical, [CH]=O	343.7
C-H	C[C](C=O)CN(C)C + hydrogen atom, [H]	362.4
C-H	CC([C]=O)CN(C)C + hydrogen atom, [H]	375.9
C-H	CC([CH]N(C)C)C=O + hydrogen atom, [H]	384.4
C-H	[CH2]N(C)CC(C)C=O + hydrogen atom, [H]	389.9
C-H	[CH2]C(C=O)CN(C)C + hydrogen atom, [H]	423.9

CC(C=O)CS(C)(=O)=O

bond	radicals formed	bond dissociation enthalpy (kJ/mol)
C-S	CC(C=O)C[S](=O)=O + methyl radical, [CH3]	300.8
C-S	[CH2]C(C)C=O + C[S](=O)=O	302.7
C-C	methyl radical, [CH3] + CS(=O)(=O)C[CH]C=O	333.1
C-C	C[CH]CS(C)(=O)=O + formyl radical, [CH]=O	335.7
C-C	C[CH]C=O + [CH2]S(C)(=O)=O	342.8
C-H	C[C](C=O)CS(C)(=O)=O + hydrogen atom, [H]	354.7
C-H	CC([C]=O)CS(C)(=O)=O + hydrogen atom, [H]	380.0
C-H	CC([CH]S(C)(=O)=O)C=O + hydrogen atom, [H]	420.7
C-H	[CH2]C(C=O)CS(C)(=O)=O + hydrogen atom, [H]	426.8
C-H	[CH2]S(=O)(=O)CC(C)C=O + hydrogen atom, [H]	437.2

CC(C=[N+]=[N-])CC1CC1

bond	radicals formed	bond dissociation enthalpy (kJ/mol)
C-C	C[CH]C=[N+]=[N-] + [CH2]C1CC1	251.2
C-C	methyl radical, [CH3] + [N-]=[N+]=C[CH]CC1CC1	265.9
C-H	C[C](C=[N+]=[N-])CC1CC1 + hydrogen atom, [H]	301.7
C-C	C[CH]CC1CC1 + [CH]=[N+]=[N-]	356.6
C-H	CC([C]=[N+]=[N-])CC1CC1 + hydrogen atom, [H]	399.6
C-H	CC([CH]C1CC1)C=[N+]=[N-] + hydrogen atom, [H]	406.2
C-C	[CH2]C(C)C=[N+]=[N-] + [CH]1CC1	415.9
C-H	[CH2]C(C=[N+]=[N-])CC1CC1 + hydrogen atom, [H]	426.1
C-H	CC(C=[N+]=[N-])C[C]1CC1 + hydrogen atom, [H]	444.6
C-H	CC(C=[N+]=[N-])CC1[CH]C1 + hydrogen atom, [H]	454.9

CC(C=[N+]=[N-])CS(C)(=O)=O

bond	radicals formed	bond dissociation enthalpy (kJ/mol)
C-C	methyl radical, [CH3] + CS(=O)(=O)C[CH]C=[N+]=[N-]	261.4
C-C	C[CH]C=[N+]=[N-] + [CH2]S(C)(=O)=O	271.9
C-S	CC(C=[N+]=[N-])C[S](=O)=O + methyl radical, [CH3]	297.2
C-S	[CH2]C(C)C=[N+]=[N-] + C[S](=O)=O	301.1
C-H	C[C](C=[N+]=[N-])CS(C)(=O)=O + hydrogen atom, [H]	305.1
C-C	C[CH]CS(C)(=O)=O + [CH]=[N+]=[N-]	343.3
C-H	CC([C]=[N+]=[N-])CS(C)(=O)=O + hydrogen atom, [H]	397.4
C-H	CC([CH]S(C)(=O)=O)C=[N+]=[N-] + hydrogen atom, [H]	415.0
C-H	[CH2]C(C=[N+]=[N-])CS(C)(=O)=O + hydrogen atom, [H]	427.8
C-H	[CH2]S(=O)(=O)CC(C)C=[N+]=[N-] + hydrogen atom, [H]	432.3

CC(CBr)C(=O)O

bond	radicals formed	bond dissociation enthalpy (kJ/mol)
C-Br	[CH2]C(C)C(=O)O + bromine atom, [Br]	296.5
C-C	C[CH]C(=O)O + [CH2]Br	340.7
C-C	methyl radical, [CH3] + O=C(O)[CH]CBr	345.7
C-C	C[CH]CBr + O=[C]O	363.6
C-H	C[C](CBr)C(=O)O + hydrogen atom, [H]	373.1
C-H	CC([CH]Br)C(=O)O + hydrogen atom, [H]	415.9
C-H	[CH2]C(CBr)C(=O)O + hydrogen atom, [H]	428.4
C-O	CC([C]=O)CBr + hydroxyl radical, [OH]	456.6
O-H	CC(CBr)C([O])=O + hydrogen atom, [H]	460.7

CC(CBr)C(N)=O

bond	radicals formed	bond dissociation enthalpy (kJ/mol)
C-Br	[CH2]C(C)C(N)=O + bromine atom, [Br]	301.7
C-C	C[CH]CBr + N[C]=O	345.1
C-C	C[CH]C(N)=O + [CH2]Br	348.0
C-C	methyl radical, [CH3] + NC(=O)[CH]CBr	348.9
C-H	C[C](CBr)C(N)=O + hydrogen atom, [H]	379.3
C-H	CC([CH]Br)C(N)=O + hydrogen atom, [H]	414.4
C-N	CC([C]=O)CBr + amino radical, [NH2]	416.3
C-H	[CH2]C(CBr)C(N)=O + hydrogen atom, [H]	426.9
N-H	CC(CBr)C([NH])=O + hydrogen atom, [H]	473.5